# Bonds broken and formed, computed (isolated molecules, 298.15 K, bond dissociation enthalpies in kJ/mol, machine-learned potential, ±2 kJ/mol)

C=Cc1ccncc1C(C)=O + methane (C) -> acetone (CC(C)=O) + C=Cc1ccncc1; broken C-C in C=Cc1ccncc1C(C)=O 395, C-H in methane (C) 438; formed C-C in acetone (CC(C)=O) 352, C-H in C=Cc1ccncc1 472; ΔH 833 - 824 = 9 kJ/mol